**Vibrations, calculated (gas phase, harmonic)**

**CC(=O)O/C=C/C=C/Oc1ccccc1, C12H12O3**

Frequencies (harmonic, cm-1): 20, 34, 40, 62, 71, 91, 142, 149, 209, 223, 264, 300, 377, 394, 419, 421, 502, 521, 558, 598, 621, 628, 662, 704, 769, 822, 838, 844, 868, 910, 926, 930, 980, 984, 1000, 1009, 1018, 1044, 1071, 1098, 1118, 1166, 1173, 1183, 1189, 1252, 1260, 1278, 1317, 1322, 1336, 1354, 1364, 1411, 1480, 1487, 1492, 1530, 1640, 1646, 1680, 1729, 1817, 3067, 3142, 3164, 3172, 3183, 3185, 3186, 3193, 3204, 3210, 3215, 3230
Zero-point energy: 559 kJ/mol
Entropy at 298.15 K (vibrations below 60 cm^-1 counted as 60): 514.3 J/(mol K)
Rotational constants (GHz): 2.875, 0.149, 0.144

**CC(=O)O/C=C/C=C\Oc1ccccc1, C12H12O3**

Frequencies (harmonic, cm-1): 17, 27, 35, 58, 71, 97, 142, 147, 164, 257, 289, 297, 389, 419, 421, 488, 514, 517, 571, 599, 622, 646, 703, 715, 768, 781, 839, 857, 861, 910, 922, 931, 978, 982, 999, 1011, 1016, 1041, 1057, 1071, 1099, 1147, 1169, 1174, 1188, 1250, 1260, 1274, 1299, 1323, 1325, 1354, 1410, 1436, 1480, 1487, 1491, 1530, 1639, 1646, 1674, 1725, 1817, 3069, 3144, 3179, 3186, 3187, 3193, 3197, 3202, 3205, 3210, 3215, 3226
Zero-point energy: 560 kJ/mol
Entropy at 298.15 K (vibrations below 60 cm^-1 counted as 60): 512.9 J/(mol K)
Rotational constants (GHz): 2.022, 0.169, 0.163

**CC(=O)O/C=C\C=C/Oc1ccccc1, C12H12O3**

Frequencies (harmonic, cm-1): 19, 34, 40, 44, 74, 91, 135, 144, 162, 244, 278, 363, 407, 420, 426, 494, 528, 578, 601, 611, 623, 650, 704, 736, 768, 780, 804, 840, 863, 912, 934, 938, 962, 982, 992, 1000, 1016, 1035, 1047, 1071, 1088, 1099, 1169, 1174, 1188, 1241, 1256, 1262, 1293, 1324, 1353, 1368, 1410, 1455, 1480, 1487, 1492, 1530, 1640, 1644, 1668, 1721, 1818, 3067, 3141, 3182, 3186, 3186, 3194, 3205, 3208, 3210, 3215, 3218, 3249
Zero-point energy: 561 kJ/mol
Entropy at 298.15 K (vibrations below 60 cm^-1 counted as 60): 510.8 J/(mol K)
Rotational constants (GHz): 2.650, 0.168, 0.163

**CC(=O)O/C=C\C=C/P(C)C, C8H13O2P**

Frequencies (harmonic, cm-1): 20, 37, 47, 72, 74, 135, 149, 181, 206, 208, 218, 262, 283, 358, 410, 501, 519, 597, 635, 684, 705, 724, 735, 750, 818, 833, 892, 923, 936, 962, 969, 994, 1012, 1055, 1071, 1120, 1231, 1257, 1262, 1314, 1328, 1358, 1408, 1429, 1467, 1467, 1476, 1480, 1482, 1487, 1613, 1701, 1821, 3024, 3026, 3067, 3104, 3112, 3112, 3130, 3130, 3142, 3168, 3186, 3201, 3244
Zero-point energy: 510 kJ/mol
Entropy at 298.15 K (vibrations below 60 cm^-1 counted as 60): 497.4 J/(mol K)
Rotational constants (GHz): 3.078, 0.284, 0.279

**CC(=O)O/C=C/C=C\[N+](=O)[O-], C6H7NO4**

Frequencies (harmonic, cm-1): 34, 39, 77, 78, 95, 155, 177, 250, 295, 323, 446, 453, 489, 593, 626, 662, 708, 802, 821, 884, 904, 951, 962, 1008, 1014, 1072, 1137, 1173, 1236, 1262, 1277, 1332, 1379, 1411, 1418, 1479, 1486, 1576, 1660, 1700, 1831, 3068, 3144, 3159, 3187, 3213, 3254, 3262
Zero-point energy: 344 kJ/mol
Entropy at 298.15 K (vibrations below 60 cm^-1 counted as 60): 447.9 J/(mol K)
Rotational constants (GHz): 4.246, 0.355, 0.329

**CC(=O)O/C=C\C=C/[N+](=O)[O-], C6H7NO4**

Frequencies (harmonic, cm-1): 31, 41, 51, 86, 87, 144, 179, 248, 316, 351, 426, 491, 550, 592, 644, 680, 717, 808, 825, 835, 915, 951, 973, 1001, 1003, 1068, 1072, 1149, 1237, 1246, 1275, 1358, 1387, 1410, 1437, 1480, 1487, 1578, 1652, 1698, 1835, 3068, 3142, 3183, 3188, 3236, 3260, 3266
Zero-point energy: 345 kJ/mol
Entropy at 298.15 K (vibrations below 60 cm^-1 counted as 60): 448.2 J/(mol K)
Rotational constants (GHz): 4.265, 0.372, 0.343